Isomers, computed (gas phase, 298.15 K)

C12H9ClF5N2O2P (±0.014 eV)

| isomer | relative enthalpy (eV) |
| --- | --- |
| COC(=O)[C@@H](Cl)[P@@](c1ccc(C#N)cn1)[C@H](C(F)F)C(F)(F)F | 0.010 |
| COC(=O)[C@@H](Cl)[P@](c1ccc(C#N)cn1)[C@@H](C(F)F)C(F)(F)F | 0.044 |
| COC(=O)[C@@H](Cl)[P@](c1ccc(C#N)cn1)[C@H](C(F)F)C(F)(F)F | 0.011 |
| COC(=O)[C@@H](Cl)[P@@](c1ccc(C#N)cn1)[C@@H](C(F)F)C(F)(F)F | 0.000 |

C6H10N2O4S (±0.01 eV)

| isomer | relative enthalpy (eV) |
| --- | --- |
| CC(=O)N/C=N/OC(=O)C[S@@](C)=O | 0.399 |
| CC(=O)N/C=N\OC(=O)C[S@@](C)=O | 0.000 |

C10H10O2 (±0.02 eV)

| isomer | relative enthalpy (eV) |
| --- | --- |
| Cc1ccc2cc(CO)oc2c1 | 0.624 |
| O=C[C@@H]1C[C@H]1Oc1ccccc1 | 1.805 |
| O=C(/C=C\O)Cc1ccccc1 | 0.523 |
| O=C(O)C[C@@H]1C=CC2=CC=C[C@@H]21 | 1.203 |
| C/C=C/c1cccc(C(=O)O)c1 | 0.000 |
| O=C=C(O)CCc1ccccc1 | 1.684 |
| O=C=C(Cc1ccco1)C1CC1 | 2.795 |
| C#C[C@@H](CO)c1cccc(O)c1 | 2.183 |

C12H16BrN7O2 (±0.04 eV)

| isomer | relative enthalpy (eV) |
| --- | --- |
| C[C@@H](Br)c1cc(NC(=O)n2cnnn2)c(C(C)(C)C(N)=O)[nH]1 | 0.000 |
| CCCN(CC(=O)c1ncc(OCC)nn1)c1n[nH]c(Br)n1 | 2.144 |

C17H25N3OS (±0.014 eV)

| isomer | relative enthalpy (eV) |
| --- | --- |
| O=C(Cc1ccncn1)[C@@H]1CCSC[C@@H]2CCCNCC[C@@H]21 | 0.000 |
| O=C(Cc1ccncn1)[C@@H]1CCSC[C@H]2CCCNCC[C@@H]21 | 0.219 |
| O=C(Cc1ccncn1)[C@@H]1CCSC[C@H]2CCCNCC[C@H]21 | 0.135 |
| O=C(Cc1ccncn1)[C@@H]1CCSC[C@@H]2CCCNCC[C@H]21 | 0.168 |

C21H31NO2 (±0.015 eV)

| isomer | relative enthalpy (eV) |
| --- | --- |
| CO[C@@H]1CCC[C@H]2CC[C@@H]3CC[C@@H](Oc4cccc(N)c4)C[C@H]3[C@@H]21 | 0.000 |
| CO[C@@H]1CCC[C@H]2CC[C@@H]3CC[C@@H](Oc4cccc(N)c4)C[C@@H]3[C@@H]21 | 0.149 |
| CO[C@@H]1CCC[C@@H]2CC[C@@H]3CC[C@H](Oc4cccc(N)c4)C[C@@H]3[C@@H]21 | 0.567 |
| CO[C@@H]1CCC[C@@H]2CC[C@H]3CC[C@H](Oc4cccc(N)c4)C[C@@H]3[C@H]21 | 0.199 |

C12H14F3OPS (±0.03 eV)

| isomer | relative enthalpy (eV) |
| --- | --- |
| CP(C)CC(=O)SCc1ccc(C(F)(F)F)cc1 | 0.000 |
| CP(C)CC(=S)OCc1ccc(C(F)(F)F)cc1 | 0.659 |

C6H7NO (±0.008 eV)

| isomer | relative enthalpy (eV) |
| --- | --- |
| C#CC/C=C/C=N/O | 0.000 |
| C#CC/C=C/C=N\O | 0.032 |
| C#CC/C=C\C=N\O | 0.096 |
| C#CC/C=C\C=N/O | 0.135 |